# Reaction enthalpies from bond strengths (calculated, gas phase, 298.15 K, bond dissociation enthalpies in kcal/mol, ±0.5 kcal/mol)

CC(C)(C)c1nnco1 + hydrogen sulfide, S -> methanethiol, CS + CC(C)c1nnco1: ΔH 7.0 kcal/mol
  broken: C-C in CC(C)(C)c1nnco1 76.5, S-H in hydrogen sulfide, S 90.9
  formed: C-S in methanethiol, CS 74.4, C-H in CC(C)c1nnco1 86.0

CC(C)(C)c1nnno1 + hydrogen sulfide, S -> methanethiol, CS + CC(C)c1nnno1: ΔH 7.0 kcal/mol
  broken: C-C in CC(C)(C)c1nnno1 77.6, S-H in hydrogen sulfide, S 90.9
  formed: C-S in methanethiol, CS 74.4, C-H in CC(C)c1nnno1 87.1

CC(C)(C)n1ccnn1 + hydrogen fluoride, F -> Fn1ccnn1 + isobutane, CC(C)C: ΔH 68.5 kcal/mol
  broken: N-C in CC(C)(C)n1ccnn1 95.7, F-H in hydrogen fluoride, F 136.3
  formed: N-F in Fn1ccnn1 66.7, C-H in isobutane, CC(C)C 96.8

CC(C)(C)n1cncn1 + hydrogen sulfide, S -> CC(C)(C)S + c1nc[nH]n1: ΔH 5.5 kcal/mol
  broken: C-N in CC(C)(C)n1cncn1 96.7, S-H in hydrogen sulfide, S 90.9
  formed: C-S in CC(C)(C)S 73.0, N-H in c1nc[nH]n1 109.1

CC(C)(C)n1cnnn1 + hydrogen chloride, Cl -> CC(C)(CCl)n1cnnn1 + hydrogen, [H][H]: ΔH 17.0 kcal/mol
  broken: C-H in CC(C)(C)n1cnnn1 103.4, Cl-H in hydrogen chloride, Cl 103.0
  formed: C-Cl in CC(C)(CCl)n1cnnn1 85.3, H-H in hydrogen, [H][H] 104.1